## Calculated proton affinities (gas phase, 298.15 K, ±0.5 kcal/mol)

### CSc1cocc1C(C)=O

{"ion_formed": "CSc1cocc1C(C)=[OH+]", "atom": "O", "proton_affinity_kcal_per_mol": 213.0}
{"ion_formed": "C[SH+]c1cocc1C(C)=O", "atom": "S", "proton_affinity_kcal_per_mol": 203.3}

### CCSCC(=O)OC

{"ion_formed": "CCSCC(=[OH+])OC", "atom": "O", "proton_affinity_kcal_per_mol": 204.1}
{"ion_formed": "CC[SH+]CC(=O)OC", "atom": "S", "proton_affinity_kcal_per_mol": 203.6}
{"ion_formed": "CCSCC(=O)[OH+]C", "atom": "O", "proton_affinity_kcal_per_mol": 185.3}

### CCc1cccc(Br)c1C(=O)OC

{"ion_formed": "CCc1cccc(Br)c1C(=[OH+])OC", "atom": "O", "proton_affinity_kcal_per_mol": 201.1}
{"ion_formed": "CCc1cccc(Br)c1C(=O)[OH+]C", "atom": "O", "proton_affinity_kcal_per_mol": 187.7}

### C=CC1CCC(SC)C(CO)C1

{"ion_formed": "C=CC1CCC([SH+]C)C(CO)C1", "atom": "S", "proton_affinity_kcal_per_mol": 212.9}